Deprotonation enthalpies of CCC(COC)c1cc(NC)cc2c1CC2 (calculated, gas phase, 298.15 K, ±3 kJ/mol):

ion formed: atom | deprotonation enthalpy (kJ/mol)
- CCC(COC)c1cc([N-]C)cc2c1CC2: N | 1521.5